Computed bonds broken and formed (isolated molecules, 298.15 K, bond dissociation enthalpies in kJ/mol, machine-learned potential, ±2 kJ/mol):

COCC(CC(C)=O)=NO + bromine, BrBr -> CC(=O)CBr + COCC(Br)=NO; broken C-C in COCC(CC(C)=O)=NO 389.0, Br-Br in bromine, BrBr 192.5; formed C-Br in CC(=O)CBr 261.6, C-Br in COCC(Br)=NO 319.6; ΔH 581.5 - 581.2 = 0.3 kJ/mol

COCCC(=NO)OC(C)=O + methane, C -> COCCC(C)=NO + acetic acid, CC(=O)O; broken C-O in COCCC(=NO)OC(C)=O 397.8, C-H in methane, C 438.0; formed C-C in COCCC(C)=NO 408.3, O-H in acetic acid, CC(=O)O 457.3; ΔH 835.8 - 865.6 = -29.8 kJ/mol

COc1ccc(C(CC(=O)O)=NO)cc1 + chlorine, ClCl -> O=C(O)CC(=NO)c1ccc(OCCl)cc1 + hydrogen chloride, Cl; broken C-H in COc1ccc(C(CC(=O)O)=NO)cc1 410.3, Cl-Cl in chlorine, ClCl 242.0; formed C-Cl in O=C(O)CC(=NO)c1ccc(OCCl)cc1 344.7, H-Cl in hydrogen chloride, Cl 431.1; ΔH 652.3 - 775.8 = -123.5 kJ/mol

CP(C)C(CB(O)O)=NO + chlorine, ClCl -> hydrogen chloride, Cl + CP(CCl)C(CB(O)O)=NO; broken H-C in CP(C)C(CB(O)O)=NO 409.4, Cl-Cl in chlorine, ClCl 242.0; formed H-Cl in hydrogen chloride, Cl 431.1, C-Cl in CP(CCl)C(CB(O)O)=NO 334.2; ΔH 651.4 - 765.3 = -113.9 kJ/mol